**Conformers of CO[C@@H]1CCN[C@H]2[C@@H]1OCC[C@@H]2NC(=O)/C(=N\O)c1cnnnc1 (computed, gas phase, atoms numbered as in the SMILES, hydrogens last, ±0.004 eV)**

| conformer | shape | ΔE (eV) |
| --- | --- | --- |
| 1 | C1-O2-C3-C4 -177°; C11-C12-N13-C14 76°; C12-N13-C14-O15 3°; N13-C14-C16-N17 36°; C16-N17-O18-H42 179°; O2 on C3 equatorial; C12 on C7 equatorial; O9 on C8 axial; N6 on C7 axial; C3 on C8 equatorial; N13 on C12 axial; hydrogen bond N13-H···O18 2.02 Å | 0.000 |
| 2 | C1-O2-C3-C4 -69°; C11-C12-N13-C14 74°; C12-N13-C14-O15 3°; N13-C14-C16-N17 34°; C16-N17-O18-H42 180°; O2 on C3 equatorial; C12 on C7 equatorial; O9 on C8 axial; N6 on C7 axial; C3 on C8 equatorial; N13 on C12 axial; hydrogen bond N13-H···O18 2.00 Å | 0.017 |
| 3 | C1-O2-C3-C4 -72°; C11-C12-N13-C14 163°; C12-N13-C14-O15 -5°; N13-C14-C16-N17 -51°; C16-N17-O18-H42 -177°; O2 on C3 equatorial; C12 on C7 equatorial; O9 on C8 axial; N6 on C7 axial; C3 on C8 equatorial; N13 on C12 axial; hydrogen bond N13-H···O18 2.21 Å | 0.017 |
| 4 | C1-O2-C3-C4 -72°; C11-C12-N13-C14 157°; C12-N13-C14-O15 177°; N13-C14-C16-N17 -79°; C16-N17-O18-H42 -176°; O2 on C3 equatorial; C12 on C7 equatorial; O9 on C8 axial; N6 on C7 axial; C3 on C8 equatorial; N13 on C12 axial | 0.091 |
| 5 | C1-O2-C3-C4 -176°; C11-C12-N13-C14 121°; C12-N13-C14-O15 179°; N13-C14-C16-N17 76°; C16-N17-O18-H42 179°; O2 on C3 equatorial; C12 on C7 equatorial; O9 on C8 axial; N6 on C7 axial; C3 on C8 equatorial; N13 on C12 axial | 0.102 |